**Enthalpies of homolysis, calculated (gas phase, 298.15 K, some bonds left out, machine-learned potential, ±2 kJ/mol)**

C=CCCC(=O)Oc1ccccc1:

bond	radicals formed	enthalpy of homolysis (kJ/mol)
C-H	C=CCCC(=O)Oc1[c]cccc1 + [H]	478
C-H	C=CCCC(=O)Oc1cc[c]cc1 + [H]	474
C-H	C=CCCC(=O)Oc1c[c]ccc1 + [H]	472
C-H	[CH]=CCCC(=O)Oc1ccccc1 + [H]	465
C-H	C=[C]CCC(=O)Oc1ccccc1 + [H]	452
C-O	C=CCCC([O])=O + [c]1ccccc1	421
C-C	[CH]=C + [CH2]CC(=O)Oc1ccccc1	420
C-H	C=CC[CH]C(=O)Oc1ccccc1 + [H]	395
C-H	C=C[CH]CC(=O)Oc1ccccc1 + [H]	358
C-O	C=CCC[C]=O + [O]c1ccccc1	319
C-C	[CH2]C=C + [CH2]C(=O)Oc1ccccc1	300

COCC1CN1C1CCC1:

bond	radicals formed	enthalpy of homolysis (kJ/mol)
C-H	COC[C]1CN1C1CCC1 + [H]	437
C-H	COCC1[CH]N1C1CCC1 + [H]	436
C-H	COCC1CN1C1[CH]CC1 + [H]	424
C-H	COCC1CN1C1C[CH]C1 + [H]	421
C-H	[CH2]OCC1CN1C1CCC1 + [H]	401
C-H	COCC1CN1[C]1CCC1 + [H]	398
C-H	CO[CH]C1CN1C1CCC1 + [H]	394
C-C	[CH2]OC + [CH]1CN1C1CCC1	389
C-O	[CH3] + [O]CC1CN1C1CCC1	351
C-O	C[O] + [CH2]C1CN1C1CCC1	349
C-N	COCC1C[N]1 + [CH]1CCC1	347